Computed positions (Å), relaxed molecules. Atoms in the order of the SMILES, hydrogens last

| atom | x (Å) | y (Å) | z (Å) |
| --- | --- | --- | --- |
| O1 | 2.182 | -3.333 | -0.415 |
| C2 | 0.988 | -3.168 | -0.290 |
| C3 | 0.279 | -1.886 | -0.610 |
| C4 | 1.225 | -0.768 | -1.020 |
| O5 | 1.951 | -1.122 | -2.182 |
| C6 | 0.484 | 0.522 | -1.348 |
| C7 | -0.270 | 1.075 | -0.172 |
| C8 | 0.414 | 1.659 | 0.896 |
| C9 | -0.261 | 2.143 | 2.008 |
| C10 | -1.646 | 2.042 | 2.054 |
| Cl11 | -2.500 | 2.643 | 3.435 |
| C12 | -2.355 | 1.472 | 1.006 |
| C13 | -1.659 | 0.993 | -0.098 |
| H14 | 0.355 | -3.994 | 0.077 |
| H15 | -0.317 | -1.603 | 0.263 |
| H16 | -0.433 | -2.094 | -1.415 |
| H17 | 1.916 | -0.578 | -0.191 |
| H18 | 2.495 | -1.878 | -1.941 |
| H19 | 1.225 | 1.241 | -1.698 |
| H20 | -0.196 | 0.327 | -2.178 |
| H21 | 1.493 | 1.746 | 0.856 |
| H22 | 0.272 | 2.597 | 2.830 |
| H23 | -3.432 | 1.411 | 1.054 |
| H24 | -2.210 | 0.551 | -0.919 |

Bonds of each atom but hydrogen, with their lengths:
O1: C2 1.212
C2: O1 1.212, C3 1.500, H14 1.103
C3: C2 1.500, C4 1.521, H15 1.094, H16 1.095
C4: C3 1.521, O5 1.415, C6 1.523, H17 1.096
O5: C4 1.415, H18 0.962
C6: C4 1.523, C7 1.502, H19 1.090, H20 1.091
C7: C6 1.502, C8 1.396, C13 1.393
C8: C7 1.396, C9 1.388, H21 1.083
C9: C8 1.388, C10 1.389, H22 1.080
C10: C9 1.389, Cl11 1.731, C12 1.388
Cl11: C10 1.731
C12: C10 1.388, C13 1.390, H23 1.080
C13: C7 1.393, C12 1.390, H24 1.083

Double bond: O1=C2
Aromatic bonds: C7:C8, C7:C13, C8:C9, C9:C10, C10:C12, C12:C13

C4 [C@@H]: H17, O5, C6 clockwise seen from C3

SMILES: O=CC[C@@H](O)Cc1ccc(Cl)cc1


| atom | x (Å) | y (Å) | z (Å) |
| --- | --- | --- | --- |
| C1 | -0.146 | -0.076 | 2.877 |
| C2 | -1.176 | 0.485 | 2.134 |
| C3 | -1.104 | 0.520 | 0.746 |
| C4 | 0.007 | -0.011 | 0.088 |
| C5 | 0.098 | 0.018 | -1.363 |
| C6 | 1.018 | -0.395 | -2.272 |
| N7 | 0.571 | -0.100 | -3.554 |
| C8 | -0.571 | 0.463 | -3.359 |
| O9 | -0.939 | 0.577 | -2.064 |
| C10 | 1.042 | -0.575 | 0.841 |
| C11 | 0.965 | -0.606 | 2.225 |
| H12 | -0.205 | -0.101 | 3.956 |
| H13 | -2.041 | 0.900 | 2.632 |
| H14 | -1.905 | 0.958 | 0.170 |
| H15 | 1.964 | -0.877 | -2.104 |
| H16 | -1.257 | 0.848 | -4.092 |
| H17 | 1.907 | -0.988 | 0.341 |
| H18 | 1.771 | -1.043 | 2.796 |

Bonds of each atom but hydrogen, with their lengths:
C1: C2 1.388, C11 1.393, H12 1.081
C2: C1 1.388, C3 1.390, H13 1.081
C3: C2 1.390, C4 1.396, H14 1.079
C4: C3 1.396, C5 1.454, C10 1.399
C5: C4 1.454, C6 1.358, O9 1.371
C6: C5 1.358, N7 1.389, H15 1.075
N7: C6 1.389, C8 1.288
C8: N7 1.288, O9 1.351, H16 1.075
O9: C5 1.371, C8 1.351
C10: C4 1.399, C11 1.386, H17 1.081
C11: C1 1.393, C10 1.386, H18 1.080

Aromatic bonds: C1:C2, C1:C11, C2:C3, C3:C4, C4:C10, C5:C6, C5:O9, C6:N7, N7:C8, C8:O9, C10:C11

SMILES: c1ccc(-c2cnco2)cc1


| atom | x (Å) | y (Å) | z (Å) |
| --- | --- | --- | --- |
| N1 | -2.934 | -2.552 | 0.144 |
| C2 | -1.729 | -1.859 | -0.003 |
| C3 | -1.471 | -1.107 | -1.148 |
| C4 | -0.299 | -0.371 | -1.260 |
| C5 | 0.647 | -0.365 | -0.239 |
| C6 | 1.927 | 0.434 | -0.341 |
| C7 | 1.985 | 1.446 | 0.782 |
| O8 | 2.647 | 1.233 | 1.780 |
| C9 | 1.182 | 2.692 | 0.724 |
| C10 | 0.516 | 3.219 | -0.299 |
| F11 | 0.449 | 2.667 | -1.514 |
| C12 | 0.383 | -1.117 | 0.906 |
| C13 | -0.784 | -1.855 | 1.026 |
| H14 | -2.884 | -3.338 | 0.770 |
| H15 | -3.370 | -2.806 | -0.727 |
| H16 | -2.196 | -1.094 | -1.953 |
| H17 | -0.121 | 0.208 | -2.156 |
| H18 | 2.794 | -0.213 | -0.218 |
| H19 | 1.982 | 0.926 | -1.309 |
| H20 | 1.168 | 3.261 | 1.642 |
| H21 | -0.029 | 4.150 | -0.249 |
| H22 | 1.104 | -1.125 | 1.715 |
| H23 | -0.970 | -2.429 | 1.925 |

Bonds of each atom but hydrogen, with their lengths:
N1: C2 1.398, H14 1.006, H15 1.007
C2: N1 1.398, C3 1.394, C13 1.397
C3: C2 1.394, C4 1.388, H16 1.083
C4: C3 1.388, C5 1.392, H17 1.082
C5: C4 1.392, C6 1.512, C12 1.395
C6: C5 1.512, C7 1.513, H18 1.089, H19 1.087
C7: C6 1.513, O8 1.216, C9 1.483
O8: C7 1.216
C9: C7 1.483, C10 1.330, H20 1.080
C10: C9 1.330, F11 1.336, H21 1.080
F11: C10 1.336
C12: C5 1.395, C13 1.386, H22 1.084
C13: C2 1.397, C12 1.386, H23 1.083

Double bonds: C7=O8, C9=C10
Aromatic bonds: C2:C3, C2:C13, C3:C4, C4:C5, C5:C12, C12:C13

C9=C10 Z: C7 and F11 on the same side

SMILES: Nc1ccc(CC(=O)/C=C\F)cc1


| atom | x (Å) | y (Å) | z (Å) |
| --- | --- | --- | --- |
| C1 | -4.292 | 0.980 | -0.951 |
| C2 | -3.241 | 0.265 | -0.148 |
| O3 | -2.680 | 0.785 | 0.793 |
| C4 | -2.871 | -1.135 | -0.604 |
| C5 | -1.938 | -1.047 | -1.786 |
| C6 | -0.667 | -0.644 | -1.691 |
| O7 | 0.098 | -0.525 | -2.808 |
| C8 | -0.006 | -0.211 | -0.417 |
| O9 | 1.365 | -0.571 | -0.525 |
| C10 | 2.197 | -0.137 | 0.470 |
| C11 | 1.763 | 0.543 | 1.602 |
| C12 | 2.703 | 0.941 | 2.553 |
| C13 | 4.051 | 0.663 | 2.385 |
| C14 | 4.469 | -0.026 | 1.249 |
| C15 | 3.550 | -0.425 | 0.293 |
| H16 | -5.259 | 0.509 | -0.770 |
| H17 | -4.339 | 2.027 | -0.664 |
| H18 | -4.078 | 0.887 | -2.016 |
| H19 | -2.410 | -1.650 | 0.238 |
| H20 | -3.768 | -1.680 | -0.893 |
| H21 | -2.320 | -1.271 | -2.773 |
| H22 | 1.016 | -0.468 | -2.515 |
| H23 | -0.470 | -0.681 | 0.449 |
| H24 | -0.095 | 0.874 | -0.301 |
| H25 | 0.718 | 0.763 | 1.758 |
| H26 | 2.365 | 1.471 | 3.432 |
| H27 | 4.768 | 0.978 | 3.128 |
| H28 | 5.516 | -0.251 | 1.105 |
| H29 | 3.857 | -0.962 | -0.594 |

Bonds of each atom but hydrogen, with their lengths:
C1: C2 1.504, H16 1.091, H17 1.087, H18 1.090
C2: C1 1.504, O3 1.213, C4 1.518
O3: C2 1.213
C4: C2 1.518, C5 1.508, H19 1.089, H20 1.089
C5: C4 1.508, C6 1.337, H21 1.082
C6: C5 1.337, O7 1.359, C8 1.499
O7: C6 1.359, H22 0.965
C8: C6 1.499, O9 1.422, H23 1.089, H24 1.095
O9: C8 1.422, C10 1.368
C10: O9 1.368, C11 1.390, C15 1.395
C11: C10 1.390, C12 1.395, H25 1.079
C12: C11 1.395, C13 1.387, H26 1.081
C13: C12 1.387, C14 1.393, H27 1.080
C14: C13 1.393, C15 1.385, H28 1.081
C15: C10 1.395, C14 1.385, H29 1.081

Double bonds: C2=O3, C5=C6
Aromatic bonds: C10:C11, C10:C15, C11:C12, C12:C13, C13:C14, C14:C15

C5=C6 E: C4 and O7 on opposite sides

SMILES: CC(=O)C/C=C(/O)COc1ccccc1